## Conformers of C=C/C=C(\O)CC(=O)O (computed, isolated molecules, atoms numbered as in the SMILES, hydrogens last, ±0.4 kJ/mol)

{"conformer": "1", "shape": "C1-C2-C3-C4 -179°; C3-C4-O5-H14 -155°; C3-C4-C6-C7 134°; C4-C6-C7-O8 37°; C6-C7-O9-H17 -178°; hydrogen bond O5-H···O8 1.91 Å", "relative_energy_kj_per_mol": 0.0}
{"conformer": "2", "shape": "C1-C2-C3-C4 -179°; C3-C4-O5-H14 -159°; C3-C4-C6-C7 119°; C4-C6-C7-O8 -120°; C6-C7-O9-H17 -178°", "relative_energy_kj_per_mol": 8.6}
{"conformer": "3", "shape": "C1-C2-C3-C4 -3°; C3-C4-O5-H14 -160°; C3-C4-C6-C7 134°; C4-C6-C7-O8 42°; C6-C7-O9-H17 -178°; hydrogen bond O5-H···O8 1.89 Å", "relative_energy_kj_per_mol": 10.0}
{"conformer": "4", "shape": "C1-C2-C3-C4 -177°; C3-C4-O5-H14 9°; C3-C4-C6-C7 -110°; C4-C6-C7-O8 18°; C6-C7-O9-H17 -178°", "relative_energy_kj_per_mol": 12.9}

17
C=C/C=C(\O)CC(=O)O conformer 1, 0.0 kJ/mol
C -2.61 -2.13 1.05
C -1.99 -0.96 0.85
C -0.59 -0.85 0.47
C 0.04 0.32 0.28
O -0.60 1.50 0.48
C 1.50 0.40 -0.05
C 1.79 1.36 -1.18
O 1.22 2.41 -1.35
O 2.80 0.95 -1.96
H -2.08 -3.07 0.93
H -3.65 -2.17 1.33
H -2.53 -0.03 0.96
H -0.02 -1.76 0.34
H -0.15 2.18 -0.05
H 1.90 -0.58 -0.29
H 2.05 0.79 0.81
H 2.94 1.64 -2.62

17
C=C/C=C(\O)CC(=O)O conformer 2, 8.6 kJ/mol
C -3.31 -0.32 -0.97
C -1.98 -0.41 -1.07
C -1.06 0.28 -0.18
C 0.27 0.21 -0.28
O 0.85 -0.49 -1.29
C 1.20 0.95 0.65
C 2.10 0.04 1.44
O 2.15 -0.06 2.63
O 2.90 -0.69 0.61
H -3.78 0.28 -0.20
H -3.96 -0.85 -1.64
H -1.53 -1.01 -1.85
H -1.48 0.89 0.61
H 1.75 -0.71 -1.05
H 0.62 1.54 1.35
H 1.83 1.62 0.06
H 3.43 -1.27 1.17

17
C=C/C=C(\O)CC(=O)O conformer 3, 10.0 kJ/mol
C 1.33 2.75 0.57
C 0.07 2.51 0.18
C -0.60 1.22 0.07
C -0.08 -0.00 0.28
O 1.21 -0.18 0.66
C -0.92 -1.25 0.18
C -0.25 -2.33 -0.63
O 0.92 -2.61 -0.55
O -1.09 -2.99 -1.43
H 1.69 3.77 0.60
H 2.00 1.96 0.86
H -0.55 3.36 -0.09
H -1.65 1.24 -0.21
H 1.46 -1.09 0.44
H -1.90 -1.02 -0.24
H -1.06 -1.67 1.18
H -0.57 -3.67 -1.88

17
C=C/C=C(\O)CC(=O)O conformer 4, 12.9 kJ/mol
C 1.58 2.02 2.24
C 1.40 0.88 1.56
C 0.56 0.77 0.38
C 0.31 -0.37 -0.29
O 0.80 -1.60 0.03
C -0.53 -0.44 -1.51
C -1.85 -1.15 -1.26
O -2.35 -1.36 -0.19
O -2.43 -1.51 -2.43
H 2.22 2.05 3.11
H 1.09 2.94 1.94
H 1.91 -0.01 1.91
H 0.09 1.67 0.01
H 1.22 -1.56 0.89
H -0.01 -0.97 -2.31
H -0.76 0.56 -1.88
H -3.27 -1.91 -2.19